## Isomers, computed (gas phase, 298.15 K)

### C9H12O2 (±0.2 kcal/mol)

{"isomer": "C=C(C)/C=C/C=C\\C(=O)OC", "enthalpy_above_the_lowest_of_these_kcal_per_mol": 1.1}
{"isomer": "C=C(C)/C=C/C=C/C(=O)OC", "enthalpy_above_the_lowest_of_these_kcal_per_mol": 0.0}
{"isomer": "C=C(C)/C=C\\C=C/C(=O)OC", "enthalpy_above_the_lowest_of_these_kcal_per_mol": 6.1}
{"isomer": "C=C(C)/C=C\\C=C\\C(=O)OC", "enthalpy_above_the_lowest_of_these_kcal_per_mol": 4.1}

### C8H13NO2S (±0.2 kcal/mol)

{"isomer": "O=[N+]([O-])[C@H]1CSC[C@H]2CCC[C@H]21", "enthalpy_above_the_lowest_of_these_kcal_per_mol": 1.5}
{"isomer": "O=[N+]([O-])[C@H]1CSC[C@@H]2CCC[C@@H]21", "enthalpy_above_the_lowest_of_these_kcal_per_mol": 1.0}
{"isomer": "O=[N+]([O-])[C@H]1CSC[C@H]2CCC[C@@H]21", "enthalpy_above_the_lowest_of_these_kcal_per_mol": 0.0}
{"isomer": "O=[N+]([O-])[C@H]1CSC[C@@H]2CCC[C@H]21", "enthalpy_above_the_lowest_of_these_kcal_per_mol": 3.2}

### C10H18ClNO5S2 (±0.3 kcal/mol)

{"isomer": "CO[C@]1(Cl)CC[C@@H]2[C@H]1O[C@H](SC)[C@@]2(CO)S(N)(=O)=O", "enthalpy_above_the_lowest_of_these_kcal_per_mol": 1.7}
{"isomer": "CO[C@]1(Cl)CC[C@H]2[C@@H]1O[C@@H](SC)[C@]2(CO)S(N)(=O)=O", "enthalpy_above_the_lowest_of_these_kcal_per_mol": 0.0}
{"isomer": "CO[C@]1(Cl)CC[C@H]2[C@H]1O[C@@H](SC)[C@]2(CO)S(N)(=O)=O", "enthalpy_above_the_lowest_of_these_kcal_per_mol": 10.8}
{"isomer": "CO[C@]1(Cl)CC[C@H]2[C@@H]1O[C@H](SC)[C@]2(CO)S(N)(=O)=O", "enthalpy_above_the_lowest_of_these_kcal_per_mol": 1.8}

### C8H16OS (±0.2 kcal/mol)

{"isomer": "C/C(=C/C(C)(C)C)[S@](C)=O", "enthalpy_above_the_lowest_of_these_kcal_per_mol": 1.9}
{"isomer": "C/C(=C\\C(C)(C)C)[S@](C)=O", "enthalpy_above_the_lowest_of_these_kcal_per_mol": 0.0}

### C8H13O4P (±0.2 kcal/mol)

{"isomer": "CC(=O)OCC(=O)/C=C(/O)P(C)C", "enthalpy_above_the_lowest_of_these_kcal_per_mol": 8.9}
{"isomer": "CC(=O)OCC(=O)/C=C(\\O)P(C)C", "enthalpy_above_the_lowest_of_these_kcal_per_mol": 0.0}

### C21H26S (±0.9 kcal/mol)

{"isomer": "C[C@H](c1cccc(CSc2ccccc2)c1)C1CCCCC1", "enthalpy_above_the_lowest_of_these_kcal_per_mol": 0.0}
{"isomer": "S[C@H]1CCC[C@@H]1C#Cc1ccc2c(c1)[C@H]1CCCC[C@@H]1CC2", "enthalpy_above_the_lowest_of_these_kcal_per_mol": 28.2}

### C10H10O2 (±0.2 kcal/mol)

{"isomer": "C#CCC(=O)/C(=C\\C=C)[C@H]1CO1", "enthalpy_above_the_lowest_of_these_kcal_per_mol": 1.4}
{"isomer": "C#CCC(=O)/C(=C/C=C)[C@H]1CO1", "enthalpy_above_the_lowest_of_these_kcal_per_mol": 0.0}

### C8H18NP (±0.2 kcal/mol)

{"isomer": "CP(C)[C@@H]1C[C@@](C)(CN)C1", "enthalpy_above_the_lowest_of_these_kcal_per_mol": 0.0}
{"isomer": "CP(C)[C@@H]1C[C@](C)(CN)C1", "enthalpy_above_the_lowest_of_these_kcal_per_mol": 0.1}